**Conformers, computed (isolated molecules, atoms numbered as in the SMILES, hydrogens last, ±0.1 kcal/mol)**

C[S@](=O)[C@H]1C(=O)N[C@@H]1CCO:

{"conformer": "1", "shape": "C1-S2-C4-C5 -35°; N7-C8-C9-C10 -169°; C8-C9-C10-O11 -55°; C9-C10-O11-H22 87°; hydrogen bond O11-H···O3 1.93 Å", "relative_energy_kcal_per_mol": 0.00}
{"conformer": "2", "shape": "C1-S2-C4-C5 64°; N7-C8-C9-C10 76°; C8-C9-C10-O11 -59°; C9-C10-O11-H22 179°", "relative_energy_kcal_per_mol": 2.49}
{"conformer": "3", "shape": "C1-S2-C4-C5 66°; N7-C8-C9-C10 -47°; C8-C9-C10-O11 -70°; C9-C10-O11-H22 180°", "relative_energy_kcal_per_mol": 3.38}
{"conformer": "4", "shape": "C1-S2-C4-C5 -34°; N7-C8-C9-C10 70°; C8-C9-C10-O11 -61°; C9-C10-O11-H22 -75°", "relative_energy_kcal_per_mol": 3.55}

C[S@](=O)[C@@H]1C(=O)N[C@@H]1CCO:

{"conformer": "1", "shape": "C1-S2-C4-C5 -77°; N7-C8-C9-C10 168°; C8-C9-C10-O11 42°; C9-C10-O11-H22 57°; hydrogen bond O11-H···O3 1.84 Å", "relative_energy_kcal_per_mol": 0.00}
{"conformer": "2", "shape": "C1-S2-C4-C5 -74°; N7-C8-C9-C10 76°; C8-C9-C10-O11 -59°; C9-C10-O11-H22 -178°", "relative_energy_kcal_per_mol": 1.83}
{"conformer": "3", "shape": "C1-S2-C4-C5 -73°; N7-C8-C9-C10 72°; C8-C9-C10-O11 -61°; C9-C10-O11-H22 -74°", "relative_energy_kcal_per_mol": 2.47}
{"conformer": "4", "shape": "C1-S2-C4-C5 -72°; N7-C8-C9-C10 176°; C8-C9-C10-O11 -63°; C9-C10-O11-H22 172°", "relative_energy_kcal_per_mol": 2.89}

C[S@](=O)[C@H]1C(=O)N[C@H]1CCl:

{"conformer": "1", "shape": "C1-S2-C4-C5 68°; N7-C8-C9-Cl10 -70°", "relative_energy_kcal_per_mol": 0.00}
{"conformer": "2", "shape": "C1-S2-C4-C5 67°; N7-C8-C9-Cl10 177°", "relative_energy_kcal_per_mol": 0.58}
{"conformer": "3", "shape": "C1-S2-C4-C5 -26°; N7-C8-C9-Cl10 -66°", "relative_energy_kcal_per_mol": 2.36}

C[S@](=O)[C@@H]1C(=O)N[C@H]1CCl:

{"conformer": "1", "shape": "C1-S2-C4-C5 -74°; N7-C8-C9-Cl10 -67°", "relative_energy_kcal_per_mol": 0.00}
{"conformer": "2", "shape": "C1-S2-C4-C5 -76°; N7-C8-C9-Cl10 52°", "relative_energy_kcal_per_mol": 0.84}
{"conformer": "3", "shape": "C1-S2-C4-C5 -75°; N7-C8-C9-Cl10 173°", "relative_energy_kcal_per_mol": 2.11}

C[S@](=O)[C@@H]1C(=O)N[C@@H]1CCl:

{"conformer": "1", "shape": "C1-S2-C4-C5 -75°; N7-C8-C9-Cl10 69°", "relative_energy_kcal_per_mol": 0.00}
{"conformer": "2", "shape": "C1-S2-C4-C5 -76°; N7-C8-C9-Cl10 -38°", "relative_energy_kcal_per_mol": 3.03}
{"conformer": "3", "shape": "C1-S2-C4-C5 -71°; N7-C8-C9-Cl10 172°", "relative_energy_kcal_per_mol": 3.55}

C[S@](=O)[C@H]1C(=O)N[C@@H]1[N+](=O)[O-]:

{"conformer": "1", "shape": "C1-S2-C4-C5 65°; N7-C8-N9-O10 -164°", "relative_energy_kcal_per_mol": 0.00}
{"conformer": "2", "shape": "C1-S2-C4-C5 -23°; N7-C8-N9-O10 -165°", "relative_energy_kcal_per_mol": 2.90}